Relaxed molecules: calculated positions (Å); atoms in no particular order

17
C6H9NO
N -1.699 -0.536 1.012
H -1.623 -0.627 -1.173
O 1.975 -0.901 0.567
C 1.442 1.387 -2.053
H -0.445 -2.176 0.273
H -2.455 -1.202 0.918
C -0.426 -1.137 0.579
C -0.707 1.243 -0.478
C 0.803 -0.738 1.345
C 0.464 1.347 -1.349
H 0.923 -1.385 2.213
C -1.146 -0.193 -0.304
H 2.297 1.440 -2.682
H -1.526 1.829 -0.894
H -0.480 1.669 0.499
H 1.907 -0.306 -0.186
H 0.698 0.286 1.712

Bonds of each atom but hydrogen, with their lengths:
N1: H6 1.012, C7 1.473, C12 1.468
O3: C9 1.416, H16 0.962
C4: C10 1.206, H13 1.063
C7: N1 1.473, H5 1.083, C9 1.502, C12 1.480
C8: C10 1.463, C12 1.512, H14 1.090, H15 1.090
C9: O3 1.416, C7 1.502, H11 1.089, H17 1.093
C10: C4 1.206, C8 1.463
C12: N1 1.468, H2 1.082, C7 1.480, C8 1.512

Triple bond: C4#C10

SMILES: C#CC[C@@H]1N[C@@H]1CO

Atoms in the order of the SMILES: C4, C10, C8, C12, N1, C7, C9, O3

13
C3H5N3OS
H -1.308 1.348 0.268
C -1.515 -1.458 0.575
H -1.685 -2.394 1.099
S -0.509 -0.441 1.669
C 0.550 0.705 -0.539
H 0.115 1.796 1.253
O 0.152 0.280 -1.597
H -1.000 -1.654 -0.362
C -0.333 1.028 0.628
H -2.471 -0.976 0.377
N 2.668 0.567 -1.174
N 1.922 0.917 -0.233
N 3.413 0.282 -1.964

Bonds of each atom but hydrogen, with their lengths:
C2: H3 1.086, S4 1.801, H8 1.087, H10 1.089
S4: C2 1.801, C9 1.809
C5: O7 1.208, C9 1.499, N12 1.422
O7: C5 1.208
C9: H1 1.087, S4 1.809, C5 1.499, H6 1.087
N11: N12 1.251, N13 1.123
N12: C5 1.422, N11 1.251
N13: N11 1.123

Double bonds: C5=O7, N11=N12, N11=N13

SMILES: CSCC(=O)N=[N+]=[N-]

Atoms in the order of the SMILES: C2, S4, C9, C5, O7, N12, N11, N13